Calculated forces (eV/Å, ±0.009) and positions (Å), a distorted molecule. Atoms in the order of the SMILES, hydrogens last

COc1ccc(C=C=C[Si](C)(C)C)cc1

Energy above the relaxed shape: 1.791 eV

atom	Fx (eV/Å)	Fy (eV/Å)	Fz (eV/Å)	x (Å)	y (Å)	z (Å)
C1	0.757	-1.390	-2.070	1.735	5.729	1.027
O2	-0.406	-0.233	-0.196	0.944	4.882	0.182
C3	-0.326	-1.263	-1.132	0.683	3.622	0.626
C4	0.805	1.342	-0.112	1.186	3.068	1.784
C5	-3.782	-1.222	-3.274	1.008	1.762	2.124
C6	2.090	-0.337	1.825	0.091	1.003	1.305
C7	-2.083	0.668	-2.454	-0.136	-0.403	1.672
C8	-1.115	-1.895	-1.747	-0.959	-1.184	0.994
C9	3.532	1.848	1.090	-1.685	-2.065	0.246
Si10	-1.816	0.019	-0.212	-0.813	-3.086	-1.094
C11	1.916	0.454	-2.320	0.969	-2.747	-0.995
C12	-0.835	1.315	2.295	-1.543	-2.560	-2.784
C13	0.690	0.937	-3.178	-1.216	-4.920	-0.770
C14	0.149	-4.032	2.533	-0.433	1.565	0.129
C15	1.544	8.995	-1.790	-0.108	2.741	-0.238
H16	-0.354	0.663	0.062	2.727	5.247	1.137
H17	0.262	0.016	0.157	1.760	6.676	0.500
H18	-0.707	0.430	2.010	1.246	5.798	1.935
H19	0.459	0.905	0.354	1.801	3.604	2.458
H20	0.935	-1.017	1.818	1.302	1.418	3.044
H21	1.295	-0.493	2.306	0.116	-0.826	2.568
H22	-1.901	-0.232	0.134	-2.696	-2.077	0.484
H23	-0.900	0.521	1.740	1.521	-3.282	-1.879
H24	0.283	-0.095	0.074	1.389	-3.027	-0.039
H25	-0.450	-0.838	0.535	1.230	-1.674	-1.217
H26	0.834	-1.214	-1.743	-1.102	-3.155	-3.504
H27	-0.572	-0.854	0.091	-1.274	-1.491	-2.979
H28	0.956	0.486	-0.139	-2.648	-2.756	-2.773
H29	-0.122	-0.337	0.181	-2.291	-5.034	-0.800
H30	0.495	-0.827	1.777	-0.775	-5.136	0.144
H31	-0.823	0.660	1.203	-0.716	-5.533	-1.600
H32	-1.461	-1.641	-1.138	-1.045	1.035	-0.497
H33	0.652	-1.339	1.319	-0.523	3.307	-1.152

Bond to hydrogen, length, relaxed length, force on H away from its neighbour:
C1–H16 1.108 1.091 -0.599
C1–H17 1.084 1.085 -0.056
C1–H18 1.034 1.091 2.129
C4–H19 1.058 1.080 0.951
C5–H20 1.025 1.083 2.241
C7–H21 1.022 1.085 2.544
C9–H22 1.039 1.088 1.884
C11–H23 1.171 1.092 -1.975
C11–H24 1.081 1.091 0.200
C11–H25 1.126 1.092 -1.008
C12–H26 1.033 1.092 2.270
C12–H27 1.119 1.090 -0.969
C12–H28 1.122 1.091 -1.027
C13–H29 1.081 1.090 0.152
C13–H30 1.038 1.090 1.948
C13–H31 1.147 1.092 -1.583
C14–H32 1.023 1.082 2.420
C15–H33 1.152 1.080 -1.939